# Calculated reaction thermochemistry (gas phase, 298.15 K, ±4 kJ/mol)

reaction: type, reaction enthalpy (kJ/mol), ΔG (kJ/mol)
CC(=O)O (acetic acid) + CNc1cccc(C(C)(C)C)c1 -> CC(C)(C)c1cccc(NCC(=O)O)c1 + C (methane): reverse of the exchange of groups with methane, -14.1, -2.1
CNc1cccc(C(C)(C)C)c1 + O=C=O (carbon dioxide) -> CC(C)(C)c1cccc(NCC(=O)O)c1: reverse of the loss of carbon dioxide, 24.0, 69.4
CC(C)(C)c1cc(Cl)cc(NCC(=O)O)c1 + Cl (hydrogen chloride) -> CC(C)(C)c1cccc(NCC(=O)O)c1 + ClCl (chlorine): reverse of the chlorination of the aromatic ring, 126.8, 124.7
CC(C)(C)c1ccc(Cl)c(NCC(=O)O)c1 + Cl (hydrogen chloride) -> CC(C)(C)c1cccc(NCC(=O)O)c1 + ClCl (chlorine): reverse of the chlorination of the aromatic ring, 127.0, 124.8
CC(C)CNc1cccc(C(C)(C)C)c1 -> CC(C)(C)c1cccc(NCC2CC2)c1 + [H][H] (hydrogen): reverse of the opening of the three-membered ring with hydrogen, 156.5, 122.0
CC(C)(C)c1cccc(NCC2(Cl)CC2)c1 + Cl (hydrogen chloride) -> CC(C)(C)c1cccc(NCC2CC2)c1 + ClCl (chlorine): reverse of the chlorination of a saturated carbon, 125.2, 120.8
CCCCNc1cccc(C(C)(C)C)c1 -> CC(C)(C)c1cccc(NCC2CC2)c1 + [H][H] (hydrogen): reverse of the opening of the three-membered ring with hydrogen, 147.0, 115.2
CC (ethane) + CC(C)c1cccc(NCC2CC2)c1 -> CC(C)(C)c1cccc(NCC2CC2)c1 + C (methane): reverse of the exchange of groups with methane, -15.6, -8.6
CC(C)(CCl)c1cccc(NCCN)c1 + Cl (hydrogen chloride) -> CC(C)(C)c1cccc(NCCN)c1 + ClCl (chlorine): reverse of the chlorination of a saturated carbon, 121.0, 118.2
CC(C)(C)c1cccc(NCCN)c1Cl + Cl (hydrogen chloride) -> CC(C)(C)c1cccc(NCCN)c1 + ClCl (chlorine): reverse of the chlorination of the aromatic ring, 104.9, 100.4
CCN (ethylamine) + CNc1cccc(C(C)(C)C)c1 -> CC(C)(C)c1cccc(NCCN)c1 + C (methane): reverse of the exchange of groups with methane, -26.0, -15.8
CC(C)(C)c1cccc(NCCN)c1[N+](=O)[O-] + O (water) -> CC(C)(C)c1cccc(NCCN)c1 + O[N+](=O)[O-] (nitric acid): reverse of the nitration of the aromatic ring with nitric acid, 96.6, 88.2
CC(C)(C)c1cccc(NC(Cl)CO)c1 + Cl (hydrogen chloride) -> CC(C)(C)c1cccc(NCCO)c1 + ClCl (chlorine): reverse of the chlorination of a saturated carbon, 152.7, 149.0
CC(C)(C)c1ccc(Cl)c(NCCO)c1 + Cl (hydrogen chloride) -> CC(C)(C)c1cccc(NCCO)c1 + ClCl (chlorine): reverse of the chlorination of the aromatic ring, 129.8, 127.5
CC(C)(C)c1ccc([N+](=O)[O-])c(NCCO)c1 + O (water) -> CC(C)(C)c1cccc(NCCO)c1 + O[N+](=O)[O-] (nitric acid): reverse of the nitration of the aromatic ring with nitric acid, 139.2, 132.6
CC(C)(C)c1cc(NCCO)ccc1[N+](=O)[O-] + O (water) -> CC(C)(C)c1cccc(NCCO)c1 + O[N+](=O)[O-] (nitric acid): reverse of the nitration of the aromatic ring with nitric acid, 105.4, 99.7